Computed geometry (gas phase, Å, at the energy minimum)

**O=C(c1cccnc1)c1ccc2ccccc2n1, C15H10N2O**

28
C15H10N2O
C 0.9605 0.7465 1.2484
C -3.3152 -0.5591 -3.3767
C -2.8573 -1.2274 -2.2545
H 0.5002 2.7413 0.6064
N -1.2663 0.6917 -3.5162
H -2.8115 0.9281 -4.8471
H -3.4471 -1.9873 -1.7617
C 1.5614 -1.4582 2.0575
H 2.1179 3.8063 2.1606
O -1.5405 -2.7890 -0.3392
C 2.6562 0.5680 2.9976
C -0.8443 0.0568 -2.4207
C -1.1032 -1.6773 -0.5744
N 0.0665 0.2149 0.3696
C 1.7413 -0.0561 2.1169
C 0.6520 -1.9810 1.1821
C 2.0035 2.7320 2.1408
H 0.1419 0.3207 -2.0699
H 3.2497 -0.0481 3.6600
H 2.1426 -2.0979 2.7086
C -2.4855 0.3885 -3.9671
C -1.5987 -0.9074 -1.7489
C 2.7836 1.9330 3.0080
H 3.4832 2.4057 3.6824
C 1.1086 2.1539 1.2789
H 0.4611 -3.0403 1.1052
H -4.2892 -0.7657 -3.7950
C -0.0714 -1.0926 0.3486

Rotational constants (GHz): 0.966, 0.247, 0.203

**O=C(c1cccnc1)c1nc[nH]c1COc1cnsc1F, C13H9FN4O2S**

30
C13H9FN4O2S
O 2.1837 2.2380 -0.0739
N 0.5217 1.4873 -1.9839
C 1.2446 1.2731 0.3968
S 4.9075 4.0012 1.9766
C -2.2491 -2.6256 -1.2631
H -4.0147 -4.0491 1.7884
F 4.1772 4.2290 -0.5900
C -0.5790 -0.0611 -0.9211
C 0.4121 0.8851 -0.7708
H -2.4260 -2.1163 2.0692
N 4.0929 2.9389 2.9300
C -0.3892 0.9025 -2.8172
C 3.9859 3.6503 0.5865
N -1.0708 -0.0325 -2.2118
C -1.0238 -0.9199 0.1798
C 3.1510 2.3292 2.2328
H 2.5321 1.5988 2.7325
C -1.9892 -2.0343 -0.0248
N -3.0710 -3.6675 -1.4216
C -2.6257 -2.5549 1.1020
C -3.4932 -3.6205 0.9453
H -0.5052 1.2029 -3.8436
H -4.3447 -4.9791 -0.4896
C -3.6780 -4.1406 -0.3326
C 3.0420 2.7000 0.8676
O -0.5727 -0.7001 1.2995
H -1.7774 -2.2468 -2.1569
H 1.1808 2.2155 -2.1994
H 1.7552 0.3992 0.8054
H 0.6230 1.6974 1.1880

Rotational constants (GHz): 0.795, 0.108, 0.096